**Electron affinities of radicals (calculated, isolated molecules, 298.15 K, ±0.5 kcal/mol)**

radical,anion,electron affinity (kcal/mol)
COC1CCC[C](C(N)=O)C1,COC1CCC[C-](C(N)=O)C1,34.4
CO[CH]C(=O)N(C)CS,CO[CH-]C(=O)N(C)CS,36.0
CC1CCC(=O)[C](F)C1,CC1CCC(=O)[C-](F)C1,37.2
CO[CH]S(=O)(=O)NCC(C)C,CO[CH-]S(=O)(=O)NCC(C)C,41.0
COP(=O)(OC)C(C)C[CH]C(N)=O,COP(=O)(OC)C(C)C[CH-]C(N)=O,41.5
CC1C[CH]C(=O)C(F)C1,CC1C[CH-]C(=O)C(F)C1,44.5
CN(C1=NC2=C(CCCC2)[N]1)C1CC(C(N)=O)(C(F)F)CCN1,CN(c1nc2c([n-]1)CCCC2)C1CC(C(N)=O)(C(F)F)CCN1,55.5
COCC(=O)N(C)C[S],COCC(=O)N(C)C[S-],61.3
COC1CCCC(C([NH])=O)C1,COC1CCCC(C([NH-])=O)C1,66.8
COCS(=O)(=O)[N]CC(C)C,COCS(=O)(=O)[N-]CC(C)C,70.5
COP(=O)(OC)C(C)CCC([NH])=O,COP(=O)(OC)C(C)CCC([NH-])=O,70.7
CN(c1nc2c([nH]1)CCCC2)C1CC(C([NH])=O)(C(F)F)CCN1,CN(c1nc2c([nH]1)CCCC2)C1CC(C([NH-])=O)(C(F)F)CCN1,79.4